# Bonds broken and formed (computed, isolated molecules, 298.15 K, bond dissociation enthalpies in kJ/mol, ±2 kJ/mol)

C=Cc1ccncc1C=O + [H][H] → C=Cc1ccncc1 + C=O: ΔH -1.0 kJ/mol
  broken: C-C in C=Cc1ccncc1C=O 403.7, H-H in [H][H] 435.4
  formed: C-H in C=Cc1ccncc1 471.6, C-H in C=O 368.5

C=Cc1ccncc1NC(C)=O + O → CC(=O)Nc1cnccc1O + C=C: ΔH 19.9 kJ/mol
  broken: C-C in C=Cc1ccncc1NC(C)=O 475.6, O-H in O 496.4
  formed: C-O in CC(=O)Nc1cnccc1O 490.0, C-H in C=C 462.1